Effects of one substituent (calculated, isolated molecules, 298.15 K, from a machine-learned potential, ±0.6 kcal/mol)

**Bond dissociation enthalpy**

substituent: molecule | product | bond dissociation enthalpy (kcal/mol)
- hydroxy: CCC(C)CO | [CH2]C(CC)CO + [H] | 101.0
- methyl: CCC(C)CC | [CH2]C(CC)CC + [H] | 101.2
- cyclopropyl: CCC(C)CC1CC1 | [CH2]C(CC)CC1CC1 + [H] | 101.3
- acetamido: CCC(C)CNC(C)=O | [CH2]C(CC)CNC(C)=O + [H] | 101.4
- dimethylamino: CCC(C)CN(C)C | [CH2]C(CC)CN(C)C + [H] | 101.5
- acetyl: CCC(C)CC(C)=O | [CH2]C(CC)CC(C)=O + [H] | 101.5
- methoxy: CCC(C)COC | [CH2]C(CC)COC + [H] | 101.5
- vinyl: C=CCC(C)CC | [CH2]C(CC)CC=C + [H] | 101.6
- H: CCC(C)C | [CH2]C(C)CC + [H] | 101.7
- nitro: CCC(C)C[N+](=O)[O-] | [CH2]C(CC)C[N+](=O)[O-] + [H] | 101.8
- acetoxy: CCC(C)COC(C)=O | [CH2]C(CC)COC(C)=O + [H] | 102.1
- cyano: CCC(C)CC#N | [CH2]C(CC)CC#N + [H] | 102.4

- acetyl: CC(=O)N1CC(Cc2ccccc2)CC1=O | CC(=O)N1C[C](Cc2ccccc2)CC1=O + [H] | 96.5
- carbamoyl: NC(=O)N1CC(Cc2ccccc2)CC1=O | NC(=O)N1C[C](Cc2ccccc2)CC1=O + [H] | 96.6
- dimethylamino: CN(C)N1CC(Cc2ccccc2)CC1=O | CN(C)N1C[C](Cc2ccccc2)CC1=O + [H] | 96.6
- methoxycarbonyl: COC(=O)N1CC(Cc2ccccc2)CC1=O | COC(=O)N1C[C](Cc2ccccc2)CC1=O + [H] | 96.7
- methylthio: CSN1CC(Cc2ccccc2)CC1=O | CSN1C[C](Cc2ccccc2)CC1=O + [H] | 96.8
- ethyl: CCN1CC(Cc2ccccc2)CC1=O | CCN1C[C](Cc2ccccc2)CC1=O + [H] | 96.9
- amino: NN1CC(Cc2ccccc2)CC1=O | NN1C[C](Cc2ccccc2)CC1=O + [H] | 97.0
- carboxy: O=C(O)N1CC(Cc2ccccc2)CC1=O | O=C(O)N1C[C](Cc2ccccc2)CC1=O + [H] | 97.1
- hydroxymethyl: O=C1CC(Cc2ccccc2)CN1CO | O=C1C[C](Cc2ccccc2)CN1CO + [H] | 97.2
- bromo: O=C1CC(Cc2ccccc2)CN1Br | O=C1C[C](Cc2ccccc2)CN1Br + [H] | 97.4
- chloro: O=C1CC(Cc2ccccc2)CN1Cl | O=C1C[C](Cc2ccccc2)CN1Cl + [H] | 97.4
- hydroxy: O=C1CC(Cc2ccccc2)CN1O | O=C1C[C](Cc2ccccc2)CN1O + [H] | 97.5

**Proton affinity**

substituent: molecule | product | proton affinity (kcal/mol)
- fluoro: C=CCC(=O)NCF | C=CCC(=[OH+])NCF | 207.2
- hydroxy: C=CCC(=O)NCO | C=CCC(=[OH+])NCO | 210.1
- methylthio: C=CCC(=O)NCSC | C=CCC(=[OH+])NCSC | 214.5
- formyl: C=CCC(=O)NCC=O | C=CCC(=[OH+])NCC=O | 214.6
- carboxy: C=CCC(=O)NCC(=O)O | C=CCC(=[OH+])NCC(=O)O | 215.8
- acetoxy: C=CCC(=O)NCOC(C)=O | C=CCC(=[OH+])NCOC(C)=O | 215.8
- H: C=CCC(=O)NC | C=CCC(=[OH+])NC | 217.2
- dimethylphosphino: C=CCC(=O)NCP(C)C | C=CCC(=[OH+])NCP(C)C | 218.4
- acetyl: C=CCC(=O)NCC(C)=O | C=CCC(=[OH+])NCC(C)=O | 218.4
- benzyl: C=CCC(=O)NCCc1ccccc1 | C=CCC(=[OH+])NCCc1ccccc1 | 220.9
- hydroxymethyl: C=CCC(=O)NCCO | C=CCC(=[OH+])NCCO | 223.5
- aminomethyl: C=CCC(=O)NCCN | C=CCC(=[OH+])NCCN | 224.0